# Bond lengths and angles (calculated, gas phase, atoms numbered as in the SMILES, hydrogens last)

## c1nsc(O[C@@]23CCCC[C@H]2CCNCC3)n1

{"bond": "C1:N2", "length_angstrom": 1.307}
{"bond": "N2:S3", "length_angstrom": 1.660}
{"bond": "S3:C4", "length_angstrom": 1.732}
{"bond": "C4-O5", "length_angstrom": 1.316}
{"bond": "O5-C6", "length_angstrom": 1.478}
{"bond": "C6-C7", "length_angstrom": 1.529}
{"bond": "C7-C8", "length_angstrom": 1.521}
{"bond": "C8-C9", "length_angstrom": 1.521}
{"bond": "C9-C10", "length_angstrom": 1.522}
{"bond": "C10-C11", "length_angstrom": 1.533}
{"bond": "C11-C12", "length_angstrom": 1.534}
{"bond": "C12-C13", "length_angstrom": 1.523}
{"bond": "C13-N14", "length_angstrom": 1.458}
{"bond": "N14-C15", "length_angstrom": 1.459}
{"bond": "C15-C16", "length_angstrom": 1.522}
{"bond": "C4:N17", "length_angstrom": 1.307}
{"bond": "N17:C1", "length_angstrom": 1.368}
{"bond": "C11-C6", "length_angstrom": 1.542}
{"bond": "C16-C6", "length_angstrom": 1.525}
{"bond": "C1-H18", "length_angstrom": 1.080}
{"bond": "C7-H19", "length_angstrom": 1.088}
{"bond": "C7-H20", "length_angstrom": 1.094}
{"bond": "C8-H21", "length_angstrom": 1.090}
{"bond": "C8-H22", "length_angstrom": 1.093}
{"bond": "C9-H23", "length_angstrom": 1.094}
{"bond": "C9-H24", "length_angstrom": 1.091}
{"bond": "C10-H25", "length_angstrom": 1.094}
{"bond": "C10-H26", "length_angstrom": 1.092}
{"bond": "C11-H27", "length_angstrom": 1.095}
{"bond": "C12-H28", "length_angstrom": 1.092}
{"bond": "C12-H29", "length_angstrom": 1.089}
{"bond": "C13-H30", "length_angstrom": 1.092}
{"bond": "C13-H31", "length_angstrom": 1.098}
{"bond": "N14-H32", "length_angstrom": 1.009}
{"bond": "C15-H33", "length_angstrom": 1.090}
{"bond": "C15-H34", "length_angstrom": 1.097}
{"bond": "C16-H35", "length_angstrom": 1.092}
{"bond": "C16-H36", "length_angstrom": 1.090}

{"angle": "N2-C1-N17", "value_degrees": 121.0}
{"angle": "C1-N2-S3", "value_degrees": 107.1}
{"angle": "N2-S3-C4", "value_degrees": 92.0}
{"angle": "S3-C4-O5", "value_degrees": 118.4}
{"angle": "S3-C4-N17", "value_degrees": 112.2}
{"angle": "O5-C4-N17", "value_degrees": 129.3}
{"angle": "C4-O5-C6", "value_degrees": 122.8}
{"angle": "O5-C6-C7", "value_degrees": 110.0}
{"angle": "O5-C6-C11", "value_degrees": 102.3}
{"angle": "O5-C6-C16", "value_degrees": 109.8}
{"angle": "C7-C6-C11", "value_degrees": 110.4}
{"angle": "C7-C6-C16", "value_degrees": 109.2}
{"angle": "C11-C6-C16", "value_degrees": 114.8}
{"angle": "C6-C7-C8", "value_degrees": 113.4}

## O=C=CS

{"bond": "O1=C2", "length_angstrom": 1.157}
{"bond": "C2=C3", "length_angstrom": 1.319}
{"bond": "C3-S4", "length_angstrom": 1.758}
{"bond": "C3-H5", "length_angstrom": 1.077}
{"bond": "S4-H6", "length_angstrom": 1.341}

{"angle": "O1-C2-C3", "value_degrees": 179.0}
{"angle": "C2-C3-S4", "value_degrees": 117.2}

## N#CC1(C(=O)NC(=O)O[C@@H]2CNCO2)CCCCC1

{"bond": "N1#C2", "length_angstrom": 1.157}
{"bond": "C2-C3", "length_angstrom": 1.469}
{"bond": "C3-C4", "length_angstrom": 1.547}
{"bond": "C4=O5", "length_angstrom": 1.201}
{"bond": "C4-N6", "length_angstrom": 1.387}
{"bond": "N6-C7", "length_angstrom": 1.390}
{"bond": "C7=O8", "length_angstrom": 1.198}
{"bond": "C7-O9", "length_angstrom": 1.342}
{"bond": "O9-C10", "length_angstrom": 1.451}
{"bond": "C10-C11", "length_angstrom": 1.545}
{"bond": "C11-N12", "length_angstrom": 1.464}
{"bond": "N12-C13", "length_angstrom": 1.436}
{"bond": "C13-O14", "length_angstrom": 1.443}
{"bond": "C3-C15", "length_angstrom": 1.540}
{"bond": "C15-C16", "length_angstrom": 1.527}
{"bond": "C16-C17", "length_angstrom": 1.524}
{"bond": "C17-C18", "length_angstrom": 1.524}
{"bond": "C18-C19", "length_angstrom": 1.522}
{"bond": "C19-C3", "length_angstrom": 1.548}
{"bond": "O14-C10", "length_angstrom": 1.379}
{"bond": "N6-H20", "length_angstrom": 1.007}
{"bond": "C10-H21", "length_angstrom": 1.085}
{"bond": "C11-H22", "length_angstrom": 1.085}
{"bond": "C11-H23", "length_angstrom": 1.089}
{"bond": "N12-H24", "length_angstrom": 1.012}
{"bond": "C13-H25", "length_angstrom": 1.091}
{"bond": "C13-H26", "length_angstrom": 1.084}
{"bond": "C15-H27", "length_angstrom": 1.092}
{"bond": "C15-H28", "length_angstrom": 1.089}
{"bond": "C16-H29", "length_angstrom": 1.088}
{"bond": "C16-H30", "length_angstrom": 1.090}
{"bond": "C17-H31", "length_angstrom": 1.090}
{"bond": "C17-H32", "length_angstrom": 1.094}
{"bond": "C18-H33", "length_angstrom": 1.094}
{"bond": "C18-H34", "length_angstrom": 1.090}
{"bond": "C19-H35", "length_angstrom": 1.090}
{"bond": "C19-H36", "length_angstrom": 1.092}

{"angle": "N1-C2-C3", "value_degrees": 178.0}
{"angle": "C2-C3-C4", "value_degrees": 108.1}
{"angle": "C2-C3-C15", "value_degrees": 109.3}
{"angle": "C2-C3-C19", "value_degrees": 108.1}
{"angle": "C4-C3-C15", "value_degrees": 110.8}
{"angle": "C4-C3-C19", "value_degrees": 109.9}
{"angle": "C15-C3-C19", "value_degrees": 110.5}
{"angle": "C3-C4-O5", "value_degrees": 122.8}
{"angle": "C3-C4-N6", "value_degrees": 112.9}
{"angle": "O5-C4-N6", "value_degrees": 124.3}
{"angle": "C4-N6-C7", "value_degrees": 125.9}
{"angle": "N6-C7-O8", "value_degrees": 126.7}
{"angle": "N6-C7-O9", "value_degrees": 107.8}
{"angle": "O8-C7-O9", "value_degrees": 125.5}

## C#Cc1cnc(C(F)(F)F)cn1

{"bond": "C1#C2", "length_angstrom": 1.205}
{"bond": "C2-C3", "length_angstrom": 1.431}
{"bond": "C3:C4", "length_angstrom": 1.403}
{"bond": "C4:N5", "length_angstrom": 1.324}
{"bond": "N5:C6", "length_angstrom": 1.332}
{"bond": "C6-C7", "length_angstrom": 1.508}
{"bond": "C7-F8", "length_angstrom": 1.332}
{"bond": "C7-F9", "length_angstrom": 1.337}
{"bond": "C7-F10", "length_angstrom": 1.332}
{"bond": "C6:C11", "length_angstrom": 1.388}
{"bond": "C11:N12", "length_angstrom": 1.334}
{"bond": "N12:C3", "length_angstrom": 1.336}
{"bond": "C1-H13", "length_angstrom": 1.062}
{"bond": "C4-H14", "length_angstrom": 1.081}
{"bond": "C11-H15", "length_angstrom": 1.080}

{"angle": "C1-C2-C3", "value_degrees": 177.9}
{"angle": "C2-C3-C4", "value_degrees": 119.9}
{"angle": "C2-C3-N12", "value_degrees": 118.4}
{"angle": "C4-C3-N12", "value_degrees": 121.6}
{"angle": "C3-C4-N5", "value_degrees": 121.9}
{"angle": "C4-N5-C6", "value_degrees": 116.0}
{"angle": "N5-C6-C7", "value_degrees": 115.4}
{"angle": "N5-C6-C11", "value_degrees": 122.7}
{"angle": "C7-C6-C11", "value_degrees": 122.0}
{"angle": "C6-C7-F8", "value_degrees": 111.3}
{"angle": "C6-C7-F9", "value_degrees": 111.0}
{"angle": "C6-C7-F10", "value_degrees": 111.3}
{"angle": "F8-C7-F9", "value_degrees": 107.7}
{"angle": "F8-C7-F10", "value_degrees": 107.7}

## O/N=C/c1ccc(O)c(OCOc2nccs2)c1C(F)(F)F

{"bond": "O1-N2", "length_angstrom": 1.398}
{"bond": "N2=C3", "length_angstrom": 1.278}
{"bond": "C3-C4", "length_angstrom": 1.470}
{"bond": "C4:C5", "length_angstrom": 1.397}
{"bond": "C5:C6", "length_angstrom": 1.380}
{"bond": "C6:C7", "length_angstrom": 1.392}
{"bond": "C7-O8", "length_angstrom": 1.340}
{"bond": "C7:C9", "length_angstrom": 1.401}
{"bond": "C9-O10", "length_angstrom": 1.379}
{"bond": "O10-C11", "length_angstrom": 1.410}
{"bond": "C11-O12", "length_angstrom": 1.406}
{"bond": "O12-C13", "length_angstrom": 1.339}
{"bond": "C13:N14", "length_angstrom": 1.295}
{"bond": "N14:C15", "length_angstrom": 1.382}
{"bond": "C15:C16", "length_angstrom": 1.354}
{"bond": "C16:S17", "length_angstrom": 1.724}
{"bond": "C9:C18", "length_angstrom": 1.399}
{"bond": "C18-C19", "length_angstrom": 1.511}
{"bond": "C19-F20", "length_angstrom": 1.344}
{"bond": "C19-F21", "length_angstrom": 1.341}
{"bond": "C19-F22", "length_angstrom": 1.330}
{"bond": "C18:C4", "length_angstrom": 1.407}
{"bond": "S17:C13", "length_angstrom": 1.723}
{"bond": "O1-H23", "length_angstrom": 0.960}
{"bond": "C3-H24", "length_angstrom": 1.083}
{"bond": "C5-H25", "length_angstrom": 1.080}
{"bond": "C6-H26", "length_angstrom": 1.080}
{"bond": "O8-H27", "length_angstrom": 0.982}
{"bond": "C11-H28", "length_angstrom": 1.093}
{"bond": "C11-H29", "length_angstrom": 1.087}
{"bond": "C15-H30", "length_angstrom": 1.077}
{"bond": "C16-H31", "length_angstrom": 1.075}

{"angle": "O1-N2-C3", "value_degrees": 110.1}
{"angle": "N2-C3-C4", "value_degrees": 119.4}
{"angle": "C3-C4-C5", "value_degrees": 119.0}
{"angle": "C3-C4-C18", "value_degrees": 122.4}
{"angle": "C5-C4-C18", "value_degrees": 118.6}
{"angle": "C4-C5-C6", "value_degrees": 121.6}
{"angle": "C5-C6-C7", "value_degrees": 120.3}
{"angle": "C6-C7-O8", "value_degrees": 118.4}
{"angle": "C6-C7-C9", "value_degrees": 119.1}
{"angle": "O8-C7-C9", "value_degrees": 122.5}
{"angle": "C7-C9-O10", "value_degrees": 116.8}
{"angle": "C7-C9-C18", "value_degrees": 120.7}
{"angle": "O10-C9-C18", "value_degrees": 122.4}
{"angle": "C9-O10-C11", "value_degrees": 113.3}